## Reaction thermochemistry (calculated, isolated molecules, 298.15 K, machine-learned potential, ±0.6 kcal/mol)

| reaction | heat of reaction (kcal/mol) |
| --- | --- |
| CC(C)(C)CC(C)(C)S + ClCl = CC(C)(C)C(Cl)C(C)(C)S + Cl | -27.1 |